## Computed vibrations (isolated molecules, harmonic)

### CC(C)(C)c1ncncc1C(=O)Oc1cnc2cc(F)ccc2n1, C17H15FN4O2

Frequencies (harmonic, cm-1): 13, 23, 34, 46, 62, 79, 112, 138, 165, 181, 197, 208, 241, 255, 266, 270, 289, 292, 342, 359, 366, 383, 401, 414, 428, 454, 492, 496, 508, 528, 553, 560, 588, 598, 625, 680, 688, 694, 758, 766, 782, 797, 820, 851, 860, 866, 888, 897, 940, 954, 959, 962, 971, 976, 980, 1004, 1019, 1046, 1054, 1072, 1127, 1153, 1156, 1179, 1198, 1219, 1241, 1245, 1246, 1271, 1283, 1309, 1322, 1330, 1367, 1400, 1403, 1405, 1431, 1433, 1437, 1477, 1484, 1492, 1495, 1499, 1510, 1520, 1535, 1544, 1578, 1618, 1621, 1628, 1672, 1804, 3036, 3040, 3044, 3108, 3108, 3115, 3146, 3149, 3149, 3182, 3184, 3190, 3209, 3223, 3227
Zero-point energy: 784 kJ/mol
Entropy at 298.15 K (vibrations below 60 cm^-1 counted as 60): 615.4 J/(mol K)
Rotational constants (GHz): 0.676, 0.101, 0.091

### CC(C)(C)c1ncncc1/N=C/c1cccc(S(C)(=O)=O)c1, C16H19N3O2S

Frequencies (harmonic, cm-1): 16, 26, 42, 45, 62, 91, 106, 130, 136, 178, 199, 209, 221, 247, 253, 257, 280, 291, 306, 308, 316, 336, 342, 368, 393, 405, 432, 464, 480, 521, 530, 540, 569, 591, 596, 615, 667, 697, 701, 753, 785, 812, 824, 853, 893, 908, 925, 941, 953, 958, 960, 967, 975, 978, 994, 998, 1013, 1016, 1046, 1054, 1100, 1123, 1140, 1160, 1182, 1186, 1205, 1226, 1244, 1246, 1267, 1310, 1318, 1326, 1342, 1352, 1380, 1385, 1394, 1402, 1428, 1428, 1456, 1460, 1462, 1479, 1483, 1490, 1495, 1508, 1510, 1515, 1530, 1574, 1605, 1621, 1645, 1677, 3033, 3035, 3038, 3043, 3059, 3104, 3106, 3120, 3135, 3137, 3139, 3160, 3165, 3176, 3187, 3192, 3195, 3206, 3214
Zero-point energy: 865 kJ/mol
Entropy at 298.15 K (vibrations below 60 cm^-1 counted as 60): 628.1 J/(mol K)
Rotational constants (GHz): 0.591, 0.105, 0.096